Reaction enthalpies from bond strengths, calculated (gas phase, 298.15 K, bond dissociation enthalpies in kJ/mol, machine-learned potential, ±2 kJ/mol)

CN(C)C1CCCC(C#N)O1 + F -> CN(C)C1CCCC(F)O1 + C#N; broken C-C in CN(C)C1CCCC(C#N)O1 481, F-H in F 570; formed C-F in CN(C)C1CCCC(F)O1 495, C-H in C#N 528; ΔH 1051 - 1023 = 28 kJ/mol

COc1ccc(CC(O)(O)c2ccccc2)cc1 + Br -> OC(O)(CBr)c1ccccc1 + COc1ccccc1; broken C-C in COc1ccc(CC(O)(O)c2ccccc2)cc1 446, Br-H in Br 365; formed C-Br in OC(O)(CBr)c1ccccc1 303, C-H in COc1ccccc1 476; ΔH 811 - 779 = 32 kJ/mol

OC=C(O)CC(F)F + [H][H] -> OC=CO + CC(F)F; broken C-C in OC=C(O)CC(F)F 448, H-H in [H][H] 435; formed C-H in OC=CO 467, C-H in CC(F)F 439; ΔH 883 - 906 = -23 kJ/mol